Calculated enthalpies of isomers (isolated molecules, 298.15 K)

**C16H18OS (±0.8 kcal/mol)**

{"isomer": "COc1ccc(CSCCc2ccccc2)cc1", "enthalpy_above_the_lowest_of_these_kcal_per_mol": 5.0}
{"isomer": "c1ccc(O[C@@H]2CC[C@H](c3cccs3)CC2)cc1", "enthalpy_above_the_lowest_of_these_kcal_per_mol": 0.0}

**C9H12O5 (±0.2 kcal/mol)**

{"isomer": "C=C[C@H](OC/C=C/C(=O)O)OC(C)=O", "enthalpy_above_the_lowest_of_these_kcal_per_mol": 0.0}
{"isomer": "C=C[C@H](OC/C=C\\C(=O)O)OC(C)=O", "enthalpy_above_the_lowest_of_these_kcal_per_mol": 0.9}

**C13H16O5 (±0.8 kcal/mol)**

{"isomer": "COC(=O)C[C@H](C)OC(=O)COc1ccccc1", "enthalpy_above_the_lowest_of_these_kcal_per_mol": 8.4}
{"isomer": "COC(=O)CC(=O)C[C@H](O)c1ccc(OC)cc1", "enthalpy_above_the_lowest_of_these_kcal_per_mol": 19.0}
{"isomer": "COc1ccc(CC(OC(C)=O)OC(C)=O)cc1", "enthalpy_above_the_lowest_of_these_kcal_per_mol": 0.0}
{"isomer": "CC(=O)OC[C@H](C)OC(=O)COc1ccccc1", "enthalpy_above_the_lowest_of_these_kcal_per_mol": 5.1}

**C9H10F5NOS (±0.3 kcal/mol)**

{"isomer": "C#CN[C@H](C)[C@]1(OC(F)(F)F)CCC(F)(F)S1", "enthalpy_above_the_lowest_of_these_kcal_per_mol": 0.0}
{"isomer": "C#CN[C@H](C)[C@@]1(OC(F)(F)F)CCC(F)(F)S1", "enthalpy_above_the_lowest_of_these_kcal_per_mol": 0.2}